Enthalpies of isomers, computed (isolated molecules, 298.15 K):

C11H15N5O2 (±0.3 kcal/mol):

isomer	enthalpy above the lowest of these (kcal/mol)
O=C(N[C@@H]1CCCC[C@H]1/C=N/O)c1ccnnn1	0.0
O=C(N[C@@H]1CCCC[C@H]1/C=N\O)c1ccnnn1	0.4
O=C(N[C@@H]1CCCC[C@@H]1/C=N/O)c1ccnnn1	1.1
O=C(N[C@@H]1CCCC[C@@H]1/C=N\O)c1ccnnn1	1.9

C6H12F3NSi (±0.2 kcal/mol):

isomer	enthalpy above the lowest of these (kcal/mol)
C[Si](C)(C)/C=N/CC(F)(F)F	0.0
C[Si](C)(C)/C=N\CC(F)(F)F	3.3

C13H17BN2O3S (±0.9 kcal/mol):

isomer	enthalpy above the lowest of these (kcal/mol)
O=C(N[C@@]12CCC[C@@H]1CCS2)c1ccc(B(O)O)cn1	0.0
CCOCC[C@@H]1S[C@H]1/C(C#Cn1cccn1)=C/B(O)O	108.5